Calculated positions (Å), relaxed molecules. Atoms in the order of the SMILES, hydrogens last

CS(=O)(=O)c1ccnc(CCO)n1:

23
CS(=O)(=O)c1ccnc(CCO)n1
C 2.051 -1.327 2.460
S 2.459 0.209 1.705
O 2.120 1.267 2.605
O 3.774 0.128 1.144
C 1.320 0.296 0.326
C 1.772 0.747 -0.902
C 0.796 0.854 -1.881
N -0.478 0.529 -1.660
C -0.800 0.088 -0.437
C -2.225 -0.300 -0.171
C -3.223 0.308 -1.143
O -3.106 -0.223 -2.447
N 0.064 -0.037 0.580
H 2.259 -2.132 1.761
H 1.005 -1.305 2.748
H 2.697 -1.397 3.333
H 2.809 0.991 -1.069
H 1.037 1.205 -2.876
H -2.461 -0.016 0.854
H -2.296 -1.390 -0.225
H -3.112 1.397 -1.152
H -4.232 0.078 -0.806
H -2.226 0.027 -2.746

C#CCCC(=O)/N=C/P(C)C:

23
C#CCCC(=O)/N=C/P(C)C
C -4.292 -1.604 -3.206
C -3.781 -1.319 -2.153
C -3.134 -0.965 -0.892
C -1.683 -0.552 -1.101
C -1.010 -0.172 0.189
O -1.574 -0.124 1.257
N 0.353 0.190 0.021
C 1.162 -0.252 0.907
P 2.944 0.074 0.857
C 3.135 0.667 2.587
C 2.951 1.644 -0.077
H -4.753 -1.857 -4.128
H -3.679 -0.154 -0.412
H -3.181 -1.812 -0.206
H -1.610 0.300 -1.779
H -1.105 -1.352 -1.568
H 0.801 -0.907 1.709
H 2.936 -0.152 3.276
H 2.469 1.499 2.814
H 4.167 0.982 2.733
H 2.684 1.442 -1.113
H 3.957 2.062 -0.053
H 2.243 2.362 0.334

C[Si](C)(C)/C=C(\O)CCCO:

29
C[Si](C)(C)/C=C(\O)CCCO
C 1.735 2.074 -0.971
Si 0.494 1.036 -1.909
C 1.393 -0.347 -2.787
C -0.390 2.106 -3.164
C -0.788 0.358 -0.750
C -0.511 -0.458 0.280
O 0.777 -0.842 0.499
C -1.536 -1.003 1.233
C -1.290 -0.630 2.709
C -0.659 -1.737 3.522
O 0.626 -2.027 2.966
H 2.221 1.471 -0.204
H 2.504 2.470 -1.636
H 1.247 2.916 -0.479
H 1.866 -1.005 -2.059
H 0.705 -0.946 -3.386
H 2.167 0.042 -3.451
H -1.109 1.523 -3.741
H -0.933 2.916 -2.675
H 0.315 2.554 -3.866
H -1.834 0.613 -0.875
H 0.834 -1.353 1.321
H -2.507 -0.633 0.913
H -1.563 -2.094 1.139
H -0.665 0.262 2.771
H -2.240 -0.384 3.185
H -0.549 -1.431 4.564
H -1.289 -2.630 3.485
H 0.979 -2.822 3.368

CC(=O)NCOS(=O)(=O)c1ccccc1:

26
CC(=O)NCOS(=O)(=O)c1ccccc1
C 0.964 -1.841 -1.403
C 0.314 -0.613 -1.978
O 0.914 0.238 -2.599
N -1.037 -0.508 -1.729
C -1.730 0.693 -2.012
O -1.495 1.754 -1.036
S -1.843 1.448 0.470
O -2.047 2.711 1.080
O -2.849 0.434 0.515
C -0.345 0.755 1.081
C -0.418 -0.332 1.945
C 0.758 -0.853 2.473
C 1.984 -0.297 2.126
C 2.043 0.786 1.253
C 0.876 1.324 0.727
H 1.902 -2.017 -1.919
H 0.321 -2.715 -1.484
H 1.171 -1.661 -0.346
H -1.462 -1.150 -1.082
H -2.797 0.507 -2.043
H -1.359 1.125 -2.933
H -1.381 -0.754 2.194
H 0.716 -1.695 3.150
H 2.897 -0.708 2.533
H 2.997 1.211 0.977
H 0.908 2.156 0.040